**Heats of reaction, computed (isolated molecules, 298.15 K, machine-learned potential, ±0.7 kcal/mol)**

reaction: heat of reaction (kcal/mol); Gibbs energy of reaction (kcal/mol)
CN(C)c1cscc1-c1ccccc1 + chlorine, ClCl → CN(CCl)c1cscc1-c1ccccc1 + hydrogen chloride, Cl: -33.5; -33.0
CN(C)c1cscc1Br + chlorine, ClCl → CN(CCl)c1cscc1Br + hydrogen chloride, Cl: -33.4; -32.9
CN(C)c1cscc1C#N + methane, C → hydrogen cyanide, C#N + Cc1cscc1N(C)C: 9.6; 9.2
CN(C)c1cscc1C(C)(C)C + nitric acid, O[N+](=O)[O-] → CN(C)c1csc([N+](=O)[O-])c1C(C)(C)C + water, O: -18.6; -16.6
CN(C)c1cscc1C(F)(F)F + chlorine, ClCl → CN(CCl)c1cscc1C(F)(F)F + hydrogen chloride, Cl: -33.6; -33.2
CN(C)c1cscc1C=O + chlorine, ClCl → CN(C)c1csc(Cl)c1C=O + hydrogen chloride, Cl: -24.2; -23.5
CN(C)c1cscc1F + chlorine, ClCl → CN(C)c1csc(Cl)c1F + hydrogen chloride, Cl: -24.0; -23.7
CN(C)c1cscc1N + nitric acid, O[N+](=O)[O-] → CN(C)c1csc([N+](=O)[O-])c1N + water, O: -33.2; -31.5